Calculated bond strengths (gas phase, 298.15 K, machine-learned potential, ±0.02 eV)

CSCc1cccc(O)c1:

| bond | radicals formed | bond dissociation enthalpy (eV) |
| --- | --- | --- |
| C-S | C[S] + [CH2]c1cccc(O)c1 | 2.678 |
| C-S | methyl radical, [CH3] + Oc1cccc(C[S])c1 | 3.269 |
| C-H | CS[CH]c1cccc(O)c1 + hydrogen atom, [H] | 3.645 |
| O-H | CSCc1cccc([O])c1 + hydrogen atom, [H] | 3.787 |
| C-H | [CH2]SCc1cccc(O)c1 + hydrogen atom, [H] | 4.090 |
| C-C | [CH2]SC + Oc1c[c]ccc1 | 4.166 |
| C-O | CSCc1c[c]ccc1 + hydroxyl radical, [OH] | 4.841 |
| C-H | CSCc1c[c]cc(O)c1 + hydrogen atom, [H] | 4.887 |
| C-H | CSCc1[c]c(O)ccc1 + hydrogen atom, [H] | 4.935 |
| C-H | CSCc1[c]ccc(O)c1 + hydrogen atom, [H] | 4.936 |
| C-H | CSCc1cc[c]c(O)c1 + hydrogen atom, [H] | 4.936 |

CSc1cccc(CCC(=O)O)c1:

| bond | radicals formed | bond dissociation enthalpy (eV) |
| --- | --- | --- |
| C-S | methyl radical, [CH3] + O=C(O)CCc1cccc([S])c1 | 2.929 |
| C-C | [CH2]c1cccc(SC)c1 + [CH2]C(=O)O | 3.240 |
| C-S | C[S] + O=C(O)CCc1c[c]ccc1 | 3.766 |
| C-H | CSc1cccc([CH]CC(=O)O)c1 + hydrogen atom, [H] | 3.850 |
| C-H | [CH2]Sc1cccc(CCC(=O)O)c1 + hydrogen atom, [H] | 4.074 |
| C-H | CSc1cccc(C[CH]C(=O)O)c1 + hydrogen atom, [H] | 4.077 |
| C-C | [CH2]Cc1cccc(SC)c1 + O=[C]O | 4.080 |
| C-C | CSc1c[c]ccc1 + [CH2]CC(=O)O | 4.485 |
| O-H | CSc1cccc(CCC([O])=O)c1 + hydrogen atom, [H] | 4.761 |
| C-O | CSc1cccc(CC[C]=O)c1 + hydroxyl radical, [OH] | 4.764 |
| C-H | CSc1c[c]cc(CCC(=O)O)c1 + hydrogen atom, [H] | 4.877 |
| C-H | CSc1[c]c(CCC(=O)O)ccc1 + hydrogen atom, [H] | 4.881 |
| C-H | CSc1[c]ccc(CCC(=O)O)c1 + hydrogen atom, [H] | 4.899 |
| C-H | CSc1cc[c]c(CCC(=O)O)c1 + hydrogen atom, [H] | 4.904 |

CSc1cccc(CCF)c1:

| bond | radicals formed | bond dissociation enthalpy (eV) |
| --- | --- | --- |
| C-S | methyl radical, [CH3] + FCCc1cccc([S])c1 | 2.931 |
| C-C | [CH2]c1cccc(SC)c1 + [CH2]F | 3.462 |
| C-S | C[S] + FCCc1c[c]ccc1 | 3.745 |
| C-H | CSc1cccc([CH]CF)c1 + hydrogen atom, [H] | 3.874 |
| C-H | [CH2]Sc1cccc(CCF)c1 + hydrogen atom, [H] | 4.075 |
| C-H | CSc1cccc(C[CH]F)c1 + hydrogen atom, [H] | 4.327 |
| C-C | CSc1c[c]ccc1 + [CH2]CF | 4.489 |
| C-H | CSc1[c]c(CCF)ccc1 + hydrogen atom, [H] | 4.862 |
| C-H | CSc1[c]ccc(CCF)c1 + hydrogen atom, [H] | 4.876 |
| C-H | CSc1c[c]cc(CCF)c1 + hydrogen atom, [H] | 4.877 |
| C-H | CSc1cc[c]c(CCF)c1 + hydrogen atom, [H] | 4.913 |
| C-F | [CH2]Cc1cccc(SC)c1 + fluorine atom, [F] | 4.914 |

CSc1cccc(CCc2ccccc2)c1:

| bond | radicals formed | bond dissociation enthalpy (eV) |
| --- | --- | --- |
| C-C | [CH2]c1cccc(SC)c1 + benzyl radical, [CH2]c1ccccc1 | 2.929 |
| C-S | methyl radical, [CH3] + [S]c1cccc(CCc2ccccc2)c1 | 2.957 |
| C-S | C[S] + [c]1cccc(CCc2ccccc2)c1 | 3.800 |
| C-H | CSc1cccc(C[CH]c2ccccc2)c1 + hydrogen atom, [H] | 3.885 |
| C-H | CSc1cccc([CH]Cc2ccccc2)c1 + hydrogen atom, [H] | 3.927 |
| C-H | [CH2]Sc1cccc(CCc2ccccc2)c1 + hydrogen atom, [H] | 4.067 |
| C-C | [CH2]Cc1cccc(SC)c1 + phenyl radical, [c]1ccccc1 | 4.564 |
| C-C | CSc1c[c]ccc1 + [CH2]Cc1ccccc1 | 4.569 |
| C-H | CSc1[c]c(CCc2ccccc2)ccc1 + hydrogen atom, [H] | 4.858 |
| C-H | CSc1cccc(CCc2[c]cccc2)c1 + hydrogen atom, [H] | 4.874 |
| C-H | CSc1c[c]cc(CCc2ccccc2)c1 + hydrogen atom, [H] | 4.875 |
| C-H | CSc1cccc(CCc2c[c]ccc2)c1 + hydrogen atom, [H] | 4.877 |
| C-H | CSc1cccc(CCc2cc[c]cc2)c1 + hydrogen atom, [H] | 4.894 |
| C-H | CSc1cc[c]c(CCc2ccccc2)c1 + hydrogen atom, [H] | 4.908 |
| C-H | CSc1[c]ccc(CCc2ccccc2)c1 + hydrogen atom, [H] | 4.920 |

CSc1cccc(CS(C)(=O)=O)c1:

| bond | radicals formed | bond dissociation enthalpy (eV) |
| --- | --- | --- |
| C-S | [CH2]c1cccc(SC)c1 + C[S](=O)=O | 2.666 |
| C-S | methyl radical, [CH3] + CS(=O)(=O)Cc1cccc([S])c1 | 2.971 |
| C-S | CSc1cccc(C[S](=O)=O)c1 + methyl radical, [CH3] | 3.153 |
| C-S | C[S] + CS(=O)(=O)Cc1c[c]ccc1 | 3.788 |
| C-H | CSc1cccc([CH]S(C)(=O)=O)c1 + hydrogen atom, [H] | 4.010 |
| C-H | [CH2]Sc1cccc(CS(C)(=O)=O)c1 + hydrogen atom, [H] | 4.094 |
| C-H | [CH2]S(=O)(=O)Cc1cccc(SC)c1 + hydrogen atom, [H] | 4.538 |
| C-C | CSc1c[c]ccc1 + [CH2]S(C)(=O)=O | 4.656 |
| C-H | CSc1c[c]cc(CS(C)(=O)=O)c1 + hydrogen atom, [H] | 4.895 |
| C-H | CSc1[c]ccc(CS(C)(=O)=O)c1 + hydrogen atom, [H] | 4.907 |
| C-H | CSc1[c]c(CS(C)(=O)=O)ccc1 + hydrogen atom, [H] | 4.909 |
| C-H | CSc1cc[c]c(CS(C)(=O)=O)c1 + hydrogen atom, [H] | 4.925 |

CSc1cccc(CS)c1:

| bond | radicals formed | bond dissociation enthalpy (eV) |
| --- | --- | --- |
| C-S | [CH2]c1cccc(SC)c1 + sulfanyl radical, [SH] | 2.708 |
| C-S | methyl radical, [CH3] + [S]c1cccc(CS)c1 | 2.926 |
| C-H | CSc1cccc([CH]S)c1 + hydrogen atom, [H] | 3.687 |
| C-S | C[S] + SCc1c[c]ccc1 | 3.756 |
| S-H | CSc1cccc(C[S])c1 + hydrogen atom, [H] | 3.798 |
| C-H | [CH2]Sc1cccc(CS)c1 + hydrogen atom, [H] | 4.083 |
| C-C | CSc1c[c]ccc1 + [CH2]S | 4.183 |
| C-H | CSc1[c]c(CS)ccc1 + hydrogen atom, [H] | 4.882 |
| C-H | CSc1c[c]cc(CS)c1 + hydrogen atom, [H] | 4.883 |
| C-H | CSc1[c]ccc(CS)c1 + hydrogen atom, [H] | 4.885 |
| C-H | CSc1cc[c]c(CS)c1 + hydrogen atom, [H] | 4.923 |

CSc1cccc(Cc2ccc(N)cc2)c1:

| bond | radicals formed | bond dissociation enthalpy (eV) |
| --- | --- | --- |
| C-S | methyl radical, [CH3] + Nc1ccc(Cc2cccc([S])c2)cc1 | 2.919 |
| C-H | CSc1cccc([CH]c2ccc(N)cc2)c1 + hydrogen atom, [H] | 3.567 |
| C-S | C[S] + Nc1ccc(Cc2c[c]ccc2)cc1 | 3.761 |
| C-C | CSc1c[c]ccc1 + [CH2]c1ccc(N)cc1 | 3.906 |
| N-H | CSc1cccc(Cc2ccc([NH])cc2)c1 + hydrogen atom, [H] | 3.912 |
| C-C | [CH2]c1cccc(SC)c1 + Nc1cc[c]cc1 | 3.979 |
| C-H | [CH2]Sc1cccc(Cc2ccc(N)cc2)c1 + hydrogen atom, [H] | 4.075 |
| C-N | CSc1cccc(Cc2cc[c]cc2)c1 + amino radical, [NH2] | 4.512 |
| C-H | CSc1[c]c(Cc2ccc(N)cc2)ccc1 + hydrogen atom, [H] | 4.860 |
| C-H | CSc1c[c]cc(Cc2ccc(N)cc2)c1 + hydrogen atom, [H] | 4.869 |
| C-H | CSc1cccc(Cc2[c]cc(N)cc2)c1 + hydrogen atom, [H] | 4.875 |
| C-H | CSc1cccc(Cc2c[c]c(N)cc2)c1 + hydrogen atom, [H] | 4.900 |
| C-H | CSc1cc[c]c(Cc2ccc(N)cc2)c1 + hydrogen atom, [H] | 4.904 |
| C-H | CSc1[c]ccc(Cc2ccc(N)cc2)c1 + hydrogen atom, [H] | 4.922 |

CSc1cccc(Cc2cccs2)c1:

| bond | radicals formed | bond dissociation enthalpy (eV) |
| --- | --- | --- |
| C-S | methyl radical, [CH3] + [S]c1cccc(Cc2cccs2)c1 | 2.931 |
| C-H | CSc1cccc([CH]c2cccs2)c1 + hydrogen atom, [H] | 3.421 |
| C-S | C[S] + [c]1cccc(Cc2cccs2)c1 | 3.762 |
| C-C | CSc1c[c]ccc1 + [CH2]c1cccs1 | 3.830 |
| C-H | [CH2]Sc1cccc(Cc2cccs2)c1 + hydrogen atom, [H] | 4.089 |
| C-C | [CH2]c1cccc(SC)c1 + [c]1cccs1 | 4.165 |
| C-H | CSc1[c]c(Cc2cccs2)ccc1 + hydrogen atom, [H] | 4.873 |
| C-H | CSc1c[c]cc(Cc2cccs2)c1 + hydrogen atom, [H] | 4.878 |
| C-H | CSc1[c]ccc(Cc2cccs2)c1 + hydrogen atom, [H] | 4.894 |
| C-H | CSc1cc[c]c(Cc2cccs2)c1 + hydrogen atom, [H] | 4.914 |
| C-H | CSc1cccc(Cc2c[c]cs2)c1 + hydrogen atom, [H] | 5.001 |
| C-H | CSc1cccc(Cc2[c]ccs2)c1 + hydrogen atom, [H] | 5.002 |
| C-H | CSc1cccc(Cc2cc[c]s2)c1 + hydrogen atom, [H] | 5.094 |